# Tautomeric equilibria, calculated (gas phase, 298.15 K, ±1.2 to 3 kJ/mol)

tautomer A,tautomer B,ΔH (A to B) (kJ/mol),ΔG (A to B) (kJ/mol)
CC=C(O)SC,CCC(=O)SC,-80.2,-80.0
COC(O)=CC(C)N,COC(=O)CC(C)N,-94.4,-98.0
CP(C=C(O)O)c1nncc2ncc(Cl)nc12,CP(CC(=O)O)c1nncc2ncc(Cl)nc12,-82.0,-82.6
COc1cc(=S)o[nH]1,COc1cc(S)on1,-39.2,-44.0
COC1=NOC(=S)C1,COc1cc(S)on1,-16.2,-20.4